## Conformers (calculated, isolated molecules, atoms numbered as in the SMILES, hydrogens last, ±0.1 kcal/mol)

### CN(C)CC(=N)OCCc1ccccc1

conformer	shape	relative energy (kcal/mol)
1	C1-N2-C4-C5 -160°; N2-C4-C5-N6 18°; C4-C5-O7-C8 -176°; C5-O7-C8-C9 -83°; O7-C8-C9-C10 -179°	0.00
2	C1-N2-C4-C5 161°; N2-C4-C5-N6 -21°; C4-C5-O7-C8 177°; C5-O7-C8-C9 -82°; O7-C8-C9-C10 -179°	0.08
3	C1-N2-C4-C5 159°; N2-C4-C5-N6 -17°; C4-C5-O7-C8 -175°; C5-O7-C8-C9 110°; O7-C8-C9-C10 -59°	0.30
4	C1-N2-C4-C5 161°; N2-C4-C5-N6 -19°; C4-C5-O7-C8 179°; C5-O7-C8-C9 177°; O7-C8-C9-C10 -65°	0.36
5	C1-N2-C4-C5 -161°; N2-C4-C5-N6 19°; C4-C5-O7-C8 -178°; C5-O7-C8-C9 -180°; O7-C8-C9-C10 178°	0.50

### C#C[SiH2]CB(O)O

conformer	shape	relative energy (kcal/mol)
1	C2-Si3-C4-B5 58°; Si3-C4-B5-O6 -55°; C4-B5-O6-H13 6°; C4-B5-O7-H14 -179°	0.00
2	C2-Si3-C4-B5 -179°; Si3-C4-B5-O6 86°; C4-B5-O6-H13 1°; C4-B5-O7-H14 178°	1.75

### CCc1cc(O)nc(NC(C)=O)c1

conformer	shape	relative energy (kcal/mol)
1	C1-C2-C3-C4 -92°; C4-C5-O6-H20 -180°; N7-C8-N9-C10 179°; C8-N9-C10-C11 -178°	0.00
2	C1-C2-C3-C4 -162°; C4-C5-O6-H20 179°; N7-C8-N9-C10 180°; C8-N9-C10-C11 179°	0.72
3	C1-C2-C3-C4 -90°; C4-C5-O6-H20 -179°; N7-C8-N9-C10 1°; C8-N9-C10-C11 -1°	3.64
4	C1-C2-C3-C4 -99°; C4-C5-O6-H20 0°; N7-C8-N9-C10 179°; C8-N9-C10-C11 179°	3.92
5	C1-C2-C3-C4 -91°; C4-C5-O6-H20 0°; N7-C8-N9-C10 178°; C8-N9-C10-C11 -178°	3.93

### C[Si](C)(C)C[Si@](C)(CCCO)C1CCCCC1

conformer	shape	relative energy (kcal/mol)
1	C1-Si2-C5-Si6 46°; Si2-C5-Si6-C7 44°; C5-Si6-C8-C9 -175°; Si6-C8-C9-C10 177°; C8-C9-C10-O11 -62°; Si6 on C12 equatorial	0.00
2	C1-Si2-C5-Si6 -170°; Si2-C5-Si6-C7 72°; C5-Si6-C8-C9 90°; Si6-C8-C9-C10 180°; C8-C9-C10-O11 64°; Si6 on C12 equatorial	0.36
3	C1-Si2-C5-Si6 84°; Si2-C5-Si6-C7 -179°; C5-Si6-C8-C9 174°; Si6-C8-C9-C10 174°; C8-C9-C10-O11 62°; Si6 on C12 equatorial	0.51
4	C1-Si2-C5-Si6 -75°; Si2-C5-Si6-C7 48°; C5-Si6-C8-C9 -158°; Si6-C8-C9-C10 -63°; C8-C9-C10-O11 -174°; Si6 on C12 equatorial	1.02
5	C1-Si2-C5-Si6 -157°; Si2-C5-Si6-C7 75°; C5-Si6-C8-C9 154°; Si6-C8-C9-C10 177°; C8-C9-C10-O11 -179°; Si6 on C12 equatorial	1.15

### C#C/C=C/C=N/c1ccc(F)cc1

conformer	shape	relative energy (kcal/mol)
1	C3-C4-C5-N6 -179°; C5-N6-C7-C8 -142°	0.00
2	C3-C4-C5-N6 3°; C5-N6-C7-C8 40°	2.21

### C#C/C=C\C=N\c1ccc(F)cc1

conformer	shape	relative energy (kcal/mol)
1	C3-C4-C5-N6 -179°; C5-N6-C7-C8 -38°	0.00
2	C3-C4-C5-N6 -180°; C5-N6-C7-C8 -92°	1.97
3	C3-C4-C5-N6 11°; C5-N6-C7-C8 -142°	4.86